**Reaction thermochemistry (computed, gas phase, 298.15 K, from a machine-learned potential, ±0.03 eV)**

reaction,reaction enthalpy (eV),ΔG (eV)
CC(C)C1CCN(O)C(=O)C1 + C → CC1CCN(O)C(=O)C1 + CCC,0.128,0.051
CC(C)C1CCN(O)C(=O)C1 + ClCl → CC(C)C1CC(=O)N(O)CC1Cl + Cl,-1.285,-1.252
CC(C)C1CCN(O)C(=O)C1 + ClCl → CC(C)C1CC(=O)N(O)C(Cl)C1 + Cl,-1.364,-1.330
CC(C)C1CCN([N+](=O)[O-])C(=O)C1 + ClCl → CC(C)C1CC(=O)N([N+](=O)[O-])C(Cl)C1 + Cl,-1.276,-1.236
CC(C)C1CCN([N+](=O)[O-])C(=O)C1 + ClCl → CC(C)C1CCN([N+](=O)[O-])C(=O)C1Cl + Cl,-1.148,-1.111
CC(C)C1CCN([N+](=O)[O-])C(=O)C1 + C → CC1CCN([N+](=O)[O-])C(=O)C1 + CCC,0.129,0.049
CC(C)C1CCNC(=O)C1 + ClCl → CC(CCl)C1CCNC(=O)C1 + Cl,-1.254,-1.221
CC(C)C1CCNC(=O)C1 + C → CC1CCNC(=O)C1 + CCC,0.126,0.049
CC(C)C1CCNC(=O)C1 + ClCl → CC(C)C1CC(=O)NCC1Cl + Cl,-1.320,-1.287
CC(C)C1CCNC(=O)C1 + C → CC + CCC1CCNC(=O)C1,0.142,0.095
CC(C)N1CCC(Br)CC1=O → CC(C)N1CC=CCC1=O + Br,0.714,0.213
CC(C)N1CCC(Br)CC1=O → CC(C)N1CCC=CC1=O + Br,0.658,0.171
CC(C)N1CCC(Br)CC1=O + ClCl → CC(C)(Cl)N1CCC(Br)CC1=O + Cl,-1.169,-1.130
CC(C)N1CCC(Br)CC1=O + Cl → CC(C)N1CCC(Cl)CC1=O + Br,0.083,0.074
CC(C)N1CCC(C#N)CC1=O + O → CC(C)N1CCC(C(N)=O)CC1=O,-0.809,-0.304
CC(C)N1CCC(C#N)CC1=O + C → CC + CCN1CCC(C#N)CC1=O,0.167,0.113
CC(C)N1CCC(C#N)CC1=O + ClCl → CC(C)(Cl)N1CCC(C#N)CC1=O + Cl,-1.167,-1.119
CC(C)N1CCC(C#N)CC1=O + C → C#N + CC1CCN(C(C)C)C(=O)C1,0.319,0.299
CC(C)N1CCC(C(C)(C)C)CC1=O + ClCl → CC(C)(C)C1CCN(C(C)(C)Cl)C(=O)C1 + Cl,-1.181,-1.128
CC(C)N1CCC(C(C)(C)C)CC1=O + C → CC + CCN1CCC(C(C)(C)C)CC1=O,0.180,0.123
CC(C)N1CCC(C(C)(C)C)CC1=O + ClCl → CC(CCl)N1CCC(C(C)(C)C)CC1=O + Cl,-1.255,-1.205
CC(C)N1CCC(C(F)(F)F)CC1=O + ClCl → CC(CCl)N1CCC(C(F)(F)F)CC1=O + Cl,-1.187,-1.139
CC(C)N1CCC(C(F)(F)F)CC1=O + C → CC1CCN(C(C)C)C(=O)C1 + FC(F)F,0.366,0.283
CC(C)N1CCC(C(F)(F)F)CC1=O + ClCl → CC(C)N1CCC(Cl)(C(F)(F)F)CC1=O + Cl,-1.180,-1.129
CC(C)N1CCC(C2CC2)CC1=O + ClCl → CC(C)N1C(=O)CC(C2CC2)CC1Cl + Cl,-1.429,-1.389
CC(C)N1CCC(C2CC2)CC1=O + [H][H] → CC(C)C1CCN(C(C)C)C(=O)C1,-1.574,-1.223
CC(C)N1CCC(C2CC2)CC1=O + C → CC + CCN1CCC(C2CC2)CC1=O,0.173,0.120
CC(C)N1CCC(C2CC2)CC1=O + [H][H] → CCCC1CCN(C(C)C)C(=O)C1,-1.532,-1.196